Conformers (calculated, isolated molecules, atoms numbered as in the SMILES, hydrogens last, machine-learned potential, ±0.004 eV):

**F[C@H]1[C@@H]2CCC[C@H]12**

conformer,shape,relative energy (eV)
1,differs in other angles,0.000
2,differs in other angles,0.107

**F[C@@H]1[C@@H]2CCC[C@H]12**

conformer,shape,relative energy (eV)
1,differs in other angles,0.000
2,differs in other angles,0.087

**Fc1ccc([C@@H]2[C@H]3CCC[C@H]32)cc1**

conformer,shape,relative energy (eV)
1,C4-C5-C6-C7 35°,0.000
2,C4-C5-C6-C7 -55°,0.047
3,C4-C5-C6-C7 36°,0.140
4,C4-C5-C6-C7 -55°,0.186